Effects of one substituent, computed (gas phase, 298.15 K, ±0.5 kcal/mol)

Bond dissociation enthalpy

substituent: molecule; product; bond dissociation enthalpy (kcal/mol)
methyl: CC(Cl)CCF; CC(Cl)C[CH]F + [H]; 100.1
chloro: FCCC(Cl)Cl; F[CH]CC(Cl)Cl + [H]; 100.0
isopropyl: CC(C)C(Cl)CCF; CC(C)C(Cl)C[CH]F + [H]; 100.1
difluoromethyl: FCCC(Cl)C(F)F; F[CH]CC(Cl)C(F)F + [H]; 100.4
acetoxy: CC(=O)OC(Cl)CCF; CC(=O)OC(Cl)C[CH]F + [H]; 100.0
H: FCCCCl; F[CH]CCCl + [H]; 100.2

Proton affinity

substituent: molecule; product; proton affinity (kcal/mol)
methyl: Cc1cncc(C2CC2)c1; Cc1c[nH+]cc(C2CC2)c1; 230.2
benzyl: c1ccc(Cc2cncc(C3CC3)c2)cc1; c1ccc(Cc2c[nH+]cc(C3CC3)c2)cc1; 232.3
cyano: N#Cc1cncc(C2CC2)c1; N#Cc1c[nH+]cc(C2CC2)c1; 214.9
vinyl: C=Cc1cncc(C2CC2)c1; C=Cc1c[nH+]cc(C2CC2)c1; 228.9
nitro: O=[N+]([O-])c1cncc(C2CC2)c1; O=[N+]([O-])c1c[nH+]cc(C2CC2)c1; 214.5
trifluoromethyl: FC(F)(F)c1cncc(C2CC2)c1; FC(F)(F)c1c[nH+]cc(C2CC2)c1; 218.8
isopropyl: CC(C)c1cncc(C2CC2)c1; CC(C)c1c[nH+]cc(C2CC2)c1; 231.5
H: c1cncc(C2CC2)c1 (3-cyclopropylpyridine); c1c[nH+]cc(C2CC2)c1; 227.4
acetamido: CC(=O)Nc1cncc(C2CC2)c1; CC(=O)Nc1c[nH+]cc(C2CC2)c1; 232.2
tert-butyl: CC(C)(C)c1cncc(C2CC2)c1; CC(C)(C)c1c[nH+]cc(C2CC2)c1; 232.8
fluoro: Fc1cncc(C2CC2)c1; Fc1c[nH+]cc(C2CC2)c1; 221.3
chloro: Clc1cncc(C2CC2)c1; Clc1c[nH+]cc(C2CC2)c1; 222.4
methoxycarbonyl: COC(=O)c1cncc(C2CC2)c1; COC(=O)c1c[nH+]cc(C2CC2)c1; 225.5
acetoxy: CC(=O)Oc1cncc(C2CC2)c1; CC(=O)Oc1c[nH+]cc(C2CC2)c1; 228.2
cyclopropyl: c1ncc(C2CC2)cc1C1CC1; c1[nH+]cc(C2CC2)cc1C1CC1; 231.7
methylthio: CSc1cncc(C2CC2)c1; CSc1c[nH+]cc(C2CC2)c1; 229.3
bromo: Brc1cncc(C2CC2)c1; Brc1c[nH+]cc(C2CC2)c1; 222.4
hydroxy: Oc1cncc(C2CC2)c1; Oc1c[nH+]cc(C2CC2)c1; 227.1
formyl: O=Cc1cncc(C2CC2)c1; O=Cc1c[nH+]cc(C2CC2)c1; 220.9
methylsulfonyl: CS(=O)(=O)c1cncc(C2CC2)c1; CS(=O)(=O)c1c[nH+]cc(C2CC2)c1; 219.3
hydroxymethyl: OCc1cncc(C2CC2)c1; OCc1c[nH+]cc(C2CC2)c1; 231.0
carbamoyl: NC(=O)c1cncc(C2CC2)c1; NC(=O)c1c[nH+]cc(C2CC2)c1; 223.4
dimethylamino: CN(C)c1cncc(C2CC2)c1; CN(C)c1c[nH+]cc(C2CC2)c1; 236.8
ethyl: CCc1cncc(C2CC2)c1; CCc1c[nH+]cc(C2CC2)c1; 230.9
methoxy: COc1cncc(C2CC2)c1; COc1c[nH+]cc(C2CC2)c1; 230.3
ethynyl: C#Cc1cncc(C2CC2)c1; C#Cc1c[nH+]cc(C2CC2)c1; 225.3
acetyl: CC(=O)c1cncc(C2CC2)c1; CC(=O)c1c[nH+]cc(C2CC2)c1; 224.1
aminomethyl: NCc1cncc(C2CC2)c1; NCc1c[nH+]cc(C2CC2)c1; 232.1
phenyl: c1ccc(-c2cncc(C3CC3)c2)cc1; c1ccc(-c2c[nH+]cc(C3CC3)c2)cc1; 230.8
amino: Nc1cncc(C2CC2)c1; Nc1c[nH+]cc(C2CC2)c1; 232.4
mercapto: Sc1cncc(C2CC2)c1; Sc1c[nH+]cc(C2CC2)c1; 225.8
carboxy: O=C(O)c1cncc(C2CC2)c1; O=C(O)c1c[nH+]cc(C2CC2)c1; 223.0

substituent: molecule; product; proton affinity (kcal/mol)
methylthio: CSCOc1cccc(C(=O)O)c1; CSC[OH+]c1cccc(C(=O)O)c1; 190.0
carboxy: O=C(O)COc1cccc(C(=O)O)c1; O=C(O)C[OH+]c1cccc(C(=O)O)c1; 189.6
H: COc1cccc(C(=O)O)c1; C[OH+]c1cccc(C(=O)O)c1; 184.1
ethynyl: C#CCOc1cccc(C(=O)O)c1; C#CC[OH+]c1cccc(C(=O)O)c1; 185.0
methoxycarbonyl: COC(=O)COc1cccc(C(=O)O)c1; COC(=O)C[OH+]c1cccc(C(=O)O)c1; 194.4
trifluoromethyl: O=C(O)c1cccc(OCC(F)(F)F)c1; O=C(O)c1cccc([OH+]CC(F)(F)F)c1; 175.2
formyl: O=CCOc1cccc(C(=O)O)c1; O=CC[OH+]c1cccc(C(=O)O)c1; 189.1
cyano: N#CCOc1cccc(C(=O)O)c1; N#CC[OH+]c1cccc(C(=O)O)c1; 172.6
mercapto: O=C(O)c1cccc(OCS)c1; O=C(O)c1cccc([OH+]CS)c1; 185.3
acetyl: CC(=O)COc1cccc(C(=O)O)c1; CC(=O)C[OH+]c1cccc(C(=O)O)c1; 195.1
fluoro: O=C(O)c1cccc(OCF)c1; O=C(O)c1cccc([OH+]CF)c1; 176.3
methyl: CCOc1cccc(C(=O)O)c1; CC[OH+]c1cccc(C(=O)O)c1; 188.2
chloro: O=C(O)c1cccc(OCCl)c1; O=C(O)c1cccc([OH+]CCl)c1; 177.1
ethyl: CCCOc1cccc(C(=O)O)c1; CCC[OH+]c1cccc(C(=O)O)c1; 189.9
hydroxymethyl: O=C(O)c1cccc(OCCO)c1; O=C(O)c1cccc([OH+]CCO)c1; 193.8
methylsulfonyl: CS(=O)(=O)COc1cccc(C(=O)O)c1; CS(=O)(=O)C[OH+]c1cccc(C(=O)O)c1; 184.6
bromo: O=C(O)c1cccc(OCBr)c1; O=C(O)c1cccc([OH+]CBr)c1; 177.3
tert-butyl: CC(C)(C)COc1cccc(C(=O)O)c1; CC(C)(C)C[OH+]c1cccc(C(=O)O)c1; 191.4
methoxy: COCOc1cccc(C(=O)O)c1; COC[OH+]c1cccc(C(=O)O)c1; 188.3
vinyl: C=CCOc1cccc(C(=O)O)c1; C=CC[OH+]c1cccc(C(=O)O)c1; 190.1
cyclopropyl: O=C(O)c1cccc(OCC2CC2)c1; O=C(O)c1cccc([OH+]CC2CC2)c1; 193.0
isopropyl: CC(C)COc1cccc(C(=O)O)c1; CC(C)C[OH+]c1cccc(C(=O)O)c1; 190.8
phenyl: O=C(O)c1cccc(OCc2ccccc2)c1; O=C(O)c1cccc([OH+]Cc2ccccc2)c1; 193.2
hydroxy: O=C(O)c1cccc(OCO)c1; O=C(O)c1cccc([OH+]CO)c1; 184.9
benzyl: O=C(O)c1cccc(OCCc2ccccc2)c1; O=C(O)c1cccc([OH+]CCc2ccccc2)c1; 197.7
nitro: O=C(O)c1cccc(OC[N+](=O)[O-])c1; O=C(O)c1cccc([OH+]C[N+](=O)[O-])c1; 175.8